Bond dissociation enthalpy by substituent (computed, isolated molecules, 298.15 K, machine-learned potential, ±1.9 kJ/mol):

substituent: molecule, product, bond dissociation enthalpy (kJ/mol)
vinyl: C=CCCC(C)C(=O)OC, C=C[CH]CC(C)C(=O)OC + [H], 359
phenyl: COC(=O)C(C)CCc1ccccc1, COC(=O)C(C)C[CH]c1ccccc1 + [H], 372
ethynyl: C#CCCC(C)C(=O)OC, C#C[CH]CC(C)C(=O)OC + [H], 374
formyl: COC(=O)C(C)CCC=O, COC(=O)C(C)C[CH]C=O + [H], 380
acetyl: COC(=O)C(C)CCC(C)=O, COC(=O)C(C)C[CH]C(C)=O + [H], 386
methylthio: COC(=O)C(C)CCSC, COC(=O)C(C)C[CH]SC + [H], 388
amino: COC(=O)C(C)CCN, COC(=O)C(C)C[CH]N + [H], 388
hydroxy: COC(=O)C(C)CCO, COC(=O)C(C)C[CH]O + [H], 390
dimethylamino: COC(=O)C(C)CCN(C)C, COC(=O)C(C)C[CH]N(C)C + [H], 390
cyano: COC(=O)C(C)CCC#N, COC(=O)C(C)C[CH]C#N + [H], 391
methoxycarbonyl: COC(=O)CCC(C)C(=O)OC, COC(=O)[CH]CC(C)C(=O)OC + [H], 393
carboxy: COC(=O)C(C)CCC(=O)O, COC(=O)C(C)C[CH]C(=O)O + [H], 394
mercapto: COC(=O)C(C)CCS, COC(=O)C(C)C[CH]S + [H], 395
methoxy: COCCC(C)C(=O)OC, CO[CH]CC(C)C(=O)OC + [H], 398
acetamido: COC(=O)C(C)CCNC(C)=O, COC(=O)C(C)C[CH]NC(C)=O + [H], 399
carbamoyl: COC(=O)C(C)CCC(N)=O, COC(=O)C(C)C[CH]C(N)=O + [H], 399
cyclopropyl: COC(=O)C(C)CCC1CC1, COC(=O)C(C)C[CH]C1CC1 + [H], 404
nitro: COC(=O)C(C)CC[N+](=O)[O-], COC(=O)C(C)C[CH][N+](=O)[O-] + [H], 404
acetoxy: COC(=O)C(C)CCOC(C)=O, COC(=O)C(C)C[CH]OC(C)=O + [H], 408
chloro: COC(=O)C(C)CCCl, COC(=O)C(C)C[CH]Cl + [H], 409
benzyl: COC(=O)C(C)CCCc1ccccc1, COC(=O)C(C)C[CH]Cc1ccccc1 + [H], 412
bromo: COC(=O)C(C)CCBr, COC(=O)C(C)C[CH]Br + [H], 414
methyl: CCCC(C)C(=O)OC, C[CH]CC(C)C(=O)OC + [H], 414
tert-butyl: COC(=O)C(C)CCC(C)(C)C, COC(=O)C(C)C[CH]C(C)(C)C + [H], 414
aminomethyl: COC(=O)C(C)CCCN, COC(=O)C(C)C[CH]CN + [H], 414
ethyl: CCCCC(C)C(=O)OC, CC[CH]CC(C)C(=O)OC + [H], 414
hydroxymethyl: COC(=O)C(C)CCCO, COC(=O)C(C)C[CH]CO + [H], 414
isopropyl: COC(=O)C(C)CCC(C)C, COC(=O)C(C)C[CH]C(C)C + [H], 415
fluoro: COC(=O)C(C)CCF, COC(=O)C(C)C[CH]F + [H], 417
methylsulfonyl: COC(=O)C(C)CCS(C)(=O)=O, COC(=O)C(C)C[CH]S(C)(=O)=O + [H], 419
H: CCC(C)C(=O)OC, [CH2]CC(C)C(=O)OC + [H], 425
trifluoromethyl: COC(=O)C(C)CCC(F)(F)F, COC(=O)C(C)C[CH]C(F)(F)F + [H], 429

amino: NC(CF)C(=O)O, NC(CF)C([O])=O + [H], 458
methyl: CC(CF)C(=O)O, CC(CF)C([O])=O + [H], 460
4-aminophenyl: Nc1ccc(C(CF)C(=O)O)cc1, Nc1ccc(C(CF)C([O])=O)cc1 + [H], 462
carboxymethyl: O=C(O)CC(CF)C(=O)O, [O]C(=O)C(CF)CC(=O)O + [H], 462
H: O=C(O)CCF, [O]C(=O)CCF + [H], 462
carboxy: O=C(O)C(CF)C(=O)O, [O]C(=O)C(CF)C(=O)O + [H], 467